**Calculated conformers of CN(C)C[Si](C)(C)Nc1ccc2[nH]c(Cl)nc2c1 (isolated molecules, atoms numbered as in the SMILES, hydrogens last, ±0.1 kcal/mol)**

{"conformer": "1", "shape": "C1-N2-C4-Si5 -71°; N2-C4-Si5-C6 92°; C4-Si5-N8-C9 -178°; Si5-N8-C9-C10 -176°", "energy_above_the_lowest_kcal_per_mol": 0.00}
{"conformer": "2", "shape": "C1-N2-C4-Si5 -71°; N2-C4-Si5-C6 92°; C4-Si5-N8-C9 -178°; Si5-N8-C9-C10 4°", "energy_above_the_lowest_kcal_per_mol": 0.38}
{"conformer": "3", "shape": "C1-N2-C4-Si5 -70°; N2-C4-Si5-C6 -149°; C4-Si5-N8-C9 173°; Si5-N8-C9-C10 17°", "energy_above_the_lowest_kcal_per_mol": 0.39}
{"conformer": "4", "shape": "C1-N2-C4-Si5 -159°; N2-C4-Si5-C6 57°; C4-Si5-N8-C9 -60°; Si5-N8-C9-C10 -177°", "energy_above_the_lowest_kcal_per_mol": 0.91}
{"conformer": "5", "shape": "C1-N2-C4-Si5 -78°; N2-C4-Si5-C6 -175°; C4-Si5-N8-C9 56°; Si5-N8-C9-C10 1°", "energy_above_the_lowest_kcal_per_mol": 1.27}